## Proton affinities of NCC1CCN(C=O)C1, calculated (gas phase, 298.15 K, machine-learned potential, ±0.02 eV)

ion formed: atom; proton affinity (eV)
- [NH3+]CC1CCN(C=O)C1: N; 9.845
- NCC1CCN(C=[OH+])C1: O; 9.542